## Computed vibrations (isolated molecules, harmonic)

### C=CC/C=C\[C@@H]1C[C@H]1C#N, C9H11N

Vibrational wavenumbers, cm⁻¹: 13, 34, 95, 127, 150, 211, 240, 299, 339, 445, 498, 538, 550, 591, 627, 754, 813, 859, 888, 897, 940, 945, 958, 992, 1017, 1030, 1032, 1081, 1096, 1107, 1137, 1166, 1219, 1246, 1284, 1316, 1326, 1352, 1398, 1447, 1466, 1494, 1498, 1690, 1712, 2290, 3034, 3066, 3138, 3147, 3154, 3158, 3171, 3192, 3197, 3242, 3253
Zero-point energy: 460.3 kJ/mol
Entropy at 298.15 K (vibrations below 60 cm^-1 counted as 60): 422.6 J/(mol K)
Rotational constants (GHz): 2.553, 0.618, 0.599

### CC/C=C/C=C/C=C/C1CC1, C11H16

Vibrational wavenumbers, cm⁻¹: 36, 49, 63, 73, 132, 143, 174, 227, 231, 265, 324, 338, 405, 439, 484, 543, 596, 778, 783, 804, 824, 835, 859, 893, 916, 922, 945, 985, 1021, 1024, 1036, 1049, 1080, 1094, 1110, 1132, 1134, 1168, 1194, 1204, 1227, 1235, 1273, 1306, 1321, 1328, 1330, 1346, 1388, 1413, 1413, 1472, 1489, 1506, 1513, 1515, 1645, 1694, 1701, 3025, 3037, 3072, 3113, 3120, 3127, 3130, 3134, 3138, 3144, 3145, 3150, 3153, 3157, 3234, 3247
Zero-point energy: 625.4 kJ/mol
Entropy at 298.15 K (vibrations below 60 cm^-1 counted as 60): 468.4 J/(mol K)
Rotational constants (GHz): 4.958, 0.255, 0.252

### CC/C=C/C=C/C=C\C1CC1, C11H16

Vibrational wavenumbers, cm⁻¹: 32, 44, 58, 81, 111, 146, 215, 218, 227, 281, 309, 336, 399, 482, 503, 536, 683, 741, 777, 786, 823, 832, 844, 893, 918, 942, 957, 983, 989, 1024, 1034, 1055, 1080, 1094, 1105, 1129, 1134, 1150, 1191, 1205, 1223, 1235, 1261, 1290, 1320, 1327, 1334, 1368, 1379, 1413, 1451, 1472, 1490, 1506, 1513, 1514, 1630, 1679, 1697, 3027, 3038, 3074, 3115, 3120, 3128, 3135, 3137, 3141, 3142, 3142, 3148, 3162, 3171, 3229, 3242
Zero-point energy: 625.7 kJ/mol
Entropy at 298.15 K (vibrations below 60 cm^-1 counted as 60): 467.3 J/(mol K)
Rotational constants (GHz): 3.409, 0.305, 0.289

### F[C@@H]1N[C@H]1OC(F)(F)F, C3H3F4NO

Vibrational wavenumbers, cm⁻¹: 31, 77, 146, 292, 308, 363, 445, 492, 542, 618, 643, 693, 852, 883, 934, 1003, 1048, 1104, 1162, 1206, 1217, 1217, 1254, 1310, 1317, 1362, 1481, 3199, 3200, 3553
Zero-point energy: 191.1 kJ/mol
Entropy at 298.15 K (vibrations below 60 cm^-1 counted as 60): 372.9 J/(mol K)
Rotational constants (GHz): 3.481, 0.965, 0.900

### C[C@@H](CCO[C@@H]1N[C@@H]1P(C)C)c1ccccc1C(N)=O, C15H23N2O2P

Vibrational wavenumbers, cm⁻¹: 24, 36, 51, 57, 67, 73, 104, 113, 119, 145, 169, 182, 195, 202, 209, 219, 225, 235, 237, 257, 277, 279, 338, 348, 356, 384, 467, 485, 500, 533, 548, 581, 586, 600, 622, 687, 695, 721, 724, 751, 773, 781, 795, 804, 829, 857, 883, 886, 893, 923, 924, 966, 969, 973, 1002, 1014, 1021, 1064, 1074, 1089, 1098, 1113, 1119, 1133, 1139, 1150, 1169, 1172, 1180, 1231, 1235, 1256, 1282, 1288, 1300, 1313, 1315, 1328, 1337, 1342, 1374, 1382, 1397, 1410, 1418, 1450, 1461, 1463, 1475, 1476, 1478, 1496, 1501, 1519, 1519, 1528, 1616, 1623, 1646, 1752, 2995, 3022, 3026, 3030, 3034, 3045, 3055, 3098, 3107, 3109, 3112, 3113, 3114, 3122, 3127, 3140, 3174, 3181, 3193, 3205, 3470, 3601, 3745
Zero-point energy: 952.4 kJ/mol
Entropy at 298.15 K (vibrations below 60 cm^-1 counted as 60): 643.5 J/(mol K)
Rotational constants (GHz): 0.446, 0.237, 0.196

### O[C@@H](CCl)COC(F)(F)F, C4H6ClF3O2

Vibrational wavenumbers, cm⁻¹: 19, 40, 104, 132, 182, 221, 251, 347, 404, 424, 440, 479, 571, 626, 635, 685, 737, 867, 893, 928, 1044, 1092, 1109, 1145, 1198, 1221, 1256, 1280, 1282, 1313, 1332, 1378, 1429, 1443, 1479, 1523, 3068, 3076, 3108, 3140, 3177, 3779
Zero-point energy: 292.2 kJ/mol
Entropy at 298.15 K (vibrations below 60 cm^-1 counted as 60): 421.7 J/(mol K)
Rotational constants (GHz): 1.962, 0.569, 0.509